Deprotonation enthalpies, computed (gas phase, 298.15 K, from a machine-learned potential, ±2 kJ/mol)

**CC(C)NCc1ccncc1C#N**

ion formed,atom,deprotonation enthalpy (kJ/mol)
CC(C)[N-]Cc1ccncc1C#N,N,1552

**CC(C)NCn1c(NN)ccc1C(O)c1ncncn1**

ion formed,atom,deprotonation enthalpy (kJ/mol)
CC(C)NCn1c(NN)ccc1C([O-])c1ncncn1,O,1456
CC(C)NCn1c([N-]N)ccc1C(O)c1ncncn1,N,1472
CC(C)[N-]Cn1c(NN)ccc1C(O)c1ncncn1,N,1531
CC(C)NCn1c(N[NH-])ccc1C(O)c1ncncn1,N,1585

**CC(C)NCn1cc(N)nn1**

ion formed,atom,deprotonation enthalpy (kJ/mol)
CC(C)NCn1cc([NH-])nn1,N,1543
CC(C)[N-]Cn1cc(N)nn1,N,1546

**CC(C)NNC(C)Oc1ncn[nH]1**

ion formed,atom,deprotonation enthalpy (kJ/mol)
CC(C)NNC(C)Oc1ncn[n-]1,N,1426

**CC(C)Nc1cc[nH]c1**

ion formed,atom,deprotonation enthalpy (kJ/mol)
CC(C)Nc1cc[n-]c1,N,1499
CC(C)[N-]c1cc[nH]c1,N,1575

**CC(C)Nc1cnns1**

ion formed,atom,deprotonation enthalpy (kJ/mol)
CC(C)[N-]c1cnns1,N,1435